## Computed reaction energies (isolated molecules, 298.15 K, from a machine-learned potential, ±0.6 kcal/mol)

reaction	ΔH (kcal/mol)	Gibbs energy of reaction (kcal/mol)
CN(C)CSCF + hydrogen peroxide (OO) -> CN(C)CS(=O)CF + water (O)	-45.7	-44.3
CN(C)CSCF + chlorine (ClCl) -> CN(CCl)CSCF + hydrogen chloride (Cl)	-33.8	-33.3
CN(C)CSCF + chlorine (ClCl) -> CN(C)CSC(F)Cl + hydrogen chloride (Cl)	-27.9	-27.2